## Deprotonation enthalpies of OCc1nnc(O)s1, computed (gas phase, 298.15 K, from a machine-learned potential, ±1.9 kJ/mol)

ion formed	atom	deprotonation enthalpy (kJ/mol)
[O-]c1nnc(CO)s1	O	1342.5
[O-]Cc1nnc(O)s1	O	1490.8